Electron affinities of radicals (computed, isolated molecules, 298.15 K, ±2 kJ/mol):

radical: anion | electron affinity (kJ/mol)
CN(C)C1CCC([O])C1: CN(C)C1CCC([O-])C1 | 190.9
CN(C)C1CC[C](S(C)(=O)=O)C1: CN(C)C1CC[C-](S(C)(=O)=O)C1 | 170.2
[CH2]S(=O)(=O)C1CCC(N(C)C)C1: [CH2-]S(=O)(=O)C1CCC(N(C)C)C1 | 221.4